Conformers of CC(=O)COc1ccccc1CS (computed, gas phase, atoms numbered as in the SMILES, hydrogens last, machine-learned potential, ±0.1 kcal/mol):

conformer,shape,energy above the lowest (kcal/mol)
1,C1-C2-C4-O5 -26°; C2-C4-O5-C6 -74°; C4-O5-C6-C7 3°; C10-C11-C12-S13 102°; C11-C12-S13-H25 66°,0.00
2,C1-C2-C4-O5 12°; C2-C4-O5-C6 -170°; C4-O5-C6-C7 -9°; C10-C11-C12-S13 103°; C11-C12-S13-H25 -61°,0.41
3,C1-C2-C4-O5 -25°; C2-C4-O5-C6 -75°; C4-O5-C6-C7 4°; C10-C11-C12-S13 -100°; C11-C12-S13-H25 61°,0.68
4,C1-C2-C4-O5 -8°; C2-C4-O5-C6 170°; C4-O5-C6-C7 10°; C10-C11-C12-S13 -96°; C11-C12-S13-H25 -177°,1.29
5,C1-C2-C4-O5 -171°; C2-C4-O5-C6 70°; C4-O5-C6-C7 16°; C10-C11-C12-S13 -96°; C11-C12-S13-H25 -49°,1.56